**Isomers (calculated, isolated molecules, 298.15 K)**

**C5H9BrO (±0.7 kJ/mol)**

| isomer | relative enthalpy (kJ/mol) |
| --- | --- |
| CC/C=C\[C@H](O)Br | 5 |
| CC/C=C/[C@H](O)Br | 0 |

**C11H10O2 (±1 kJ/mol)**

| isomer | relative enthalpy (kJ/mol) |
| --- | --- |
| C=C/C=C(/C=O)Oc1ccccc1 | 0 |
| C=C/C=C(\C=O)Oc1ccccc1 | 9 |

**C8H9F3O3 (±1 kJ/mol)**

| isomer | relative enthalpy (kJ/mol) |
| --- | --- |
| O=C(O)[C@H]1CCC(=O)[C@H](C(F)(F)F)C1 | 0 |
| O=C(O)[C@H]1CCC(=O)[C@@H](C(F)(F)F)C1 | 3 |

**C11H16SSi (±1 kJ/mol)**

| isomer | relative enthalpy (kJ/mol) |
| --- | --- |
| C=C(/C=C\c1cccs1)[Si](C)(C)C | 9 |
| C=C(/C=C/c1cccs1)[Si](C)(C)C | 0 |

**C17H16N2O3S2 (±1.4 kJ/mol)**

| isomer | relative enthalpy (kJ/mol) |
| --- | --- |
| CS(=O)(=O)c1cc(/C=C/[C@H]2CCc3scnc3C2)c2ocnc2c1 | 0 |
| CS(=O)(=O)c1cc(/C=C\[C@H]2CCc3scnc3C2)c2ocnc2c1 | 4 |

**C6H12N4O (±2 kJ/mol)**

| isomer | relative enthalpy (kJ/mol) |
| --- | --- |
| Cc1[nH]c(CCO)nc1NN | 70 |
| C[C@H](CN(C)C)c1nnon1 | 268 |
| CN(C)CNC(=O)CC=[N+]=[N-] | 161 |
| CN(C)CNC(=O)NCC#N | 0 |
| C[C@H](CCCN)C(=O)N=[N+]=[N-] | 124 |
| CN(C)[C@H]1ON(C#N)C[C@@H]1N | 271 |

**C8H9NO (±1.9 kJ/mol)**

| isomer | relative enthalpy (kJ/mol) |
| --- | --- |
| Oc1ccnc(C2CC2)c1 | 6 |
| N#CCC(=C=O)C1CCC1 | 126 |
| NC(=O)C1C=CC=CC=C1 | 0 |
| CC(=O)CC=C=CCC#N | 120 |
| CC#CC[C@H](C#N)CC=O | 133 |

**C7H11NO4 (±0.9 kJ/mol)**

| isomer | relative enthalpy (kJ/mol) |
| --- | --- |
| CC(=O)N[C@H]1CO[C@H](C(=O)O)C1 | 10 |
| CC(=O)N[C@H]1CO[C@@H](C(=O)O)C1 | 0 |